Conformers (computed, gas phase, atoms numbered as in the SMILES, hydrogens last, ±0.1 kcal/mol)

**Cc1cc(CN)no1**

| conformer | shape | relative energy (kcal/mol) |
| --- | --- | --- |
| 1 | C3-C4-C5-N6 48°; C4-C5-N6-H15 66° | 0.00 |
| 2 | C3-C4-C5-N6 70°; C4-C5-N6-H15 58° | 0.29 |

**C=C[C@@H](O)CC(=O)CCC(=O)O**

| conformer | shape | relative energy (kcal/mol) |
| --- | --- | --- |
| 1 | C1-C2-C3-O4 131°; C2-C3-O4-H17 -180°; C2-C3-C5-C6 178°; C3-C5-C6-O7 12°; C5-C6-C8-C9 -164°; hydrogen bond O4-H···O7 2.07 Å | 0.00 |
| 2 | C1-C2-C3-O4 -3°; C2-C3-O4-H17 77°; C2-C3-C5-C6 -66°; C3-C5-C6-O7 -34°; C5-C6-C8-C9 164°; hydrogen bond O4-H···O7 1.96 Å | 0.39 |
| 3 | C1-C2-C3-O4 -1°; C2-C3-O4-H17 -174°; C2-C3-C5-C6 176°; C3-C5-C6-O7 6°; C5-C6-C8-C9 -179°; hydrogen bond O4-H···O7 2.10 Å | 0.51 |
| 4 | C1-C2-C3-O4 125°; C2-C3-O4-H17 69°; C2-C3-C5-C6 -63°; C3-C5-C6-O7 -19°; C5-C6-C8-C9 162°; hydrogen bond O4-H···O7 2.07 Å | 0.67 |
| 5 | C1-C2-C3-O4 -2°; C2-C3-O4-H17 -173°; C2-C3-C5-C6 177°; C3-C5-C6-O7 4°; C5-C6-C8-C9 175°; hydrogen bond O4-H···O7 2.12 Å | 1.18 |

**CC(=O)O[C@@H]1C=C1P(C)C**

| conformer | shape | relative energy (kcal/mol) |
| --- | --- | --- |
| 1 | C1-C2-O4-C5 -179°; C2-O4-C5-C6 143°; C6-C7-P8-C9 40° | 0.00 |
| 2 | C1-C2-O4-C5 179°; C2-O4-C5-C6 155°; C6-C7-P8-C9 -139° | 0.30 |
| 3 | C1-C2-O4-C5 -179°; C2-O4-C5-C6 -86°; C6-C7-P8-C9 -135° | 1.40 |

**C#CC[C@@H]1NC(=O)NC1=O**

| conformer | shape | relative energy (kcal/mol) |
| --- | --- | --- |
| 1 | C2-C3-C4-N5 -64° | 0.00 |
| 2 | C2-C3-C4-N5 53° | 0.54 |
| 3 | C2-C3-C4-N5 -170° | 2.99 |